## Bond dissociation enthalpy by substituent, calculated (gas phase, 298.15 K, from a machine-learned potential, ±1.9 kJ/mol)

substituent: molecule; product; bond dissociation enthalpy (kJ/mol)
carboxy: N=C(CC(=O)O)OCN; N=[C]OCN + [CH2]C(=O)O; 369.7
methoxy: COCC(=N)OCN; [CH2]OC + N=[C]OCN; 376.6
methoxymethyl: COCCC(=N)OCN; [CH2]COC + N=[C]OCN; 382.7
H: CC(=N)OCN; [CH3] + N=[C]OCN; 393.8
methylsulfonyl: CS(=O)(=O)CC(=N)OCN; [CH2]S(C)(=O)=O + N=[C]OCN; 396.2

isopropenyl: C=C(C)C1CN1; C=C(C)[C]1CN1 + [H]; 397.5
dimethylamino: CN(C)C1CN1; CN(C)[C]1CN1 + [H]; 413.7
2-hydroxyethyl: OCCC1CN1; OCC[C]1CN1 + [H]; 434.4
H: C1CN1; [CH]1CN1 + [H]; 438.6
nitro: O=[N+]([O-])C1CN1; O=[N+]([O-])[C]1CN1 + [H]; 452.5

2-furyl: C#CCC1C=C(c2ccco2)C1; C#CC[C]1C=C(c2ccco2)C1 + [H]; 352.5
trimethylsilyl: C#CCC1C=C([Si](C)(C)C)C1; C#CC[C]1C=C([Si](C)(C)C)C1 + [H]; 370.8
methoxymethyl: C#CCC1C=C(COC)C1; C#CC[C]1C=C(COC)C1 + [H]; 381.3
phenoxy: C#CCC1C=C(Oc2ccccc2)C1; C#CC[C]1C=C(Oc2ccccc2)C1 + [H]; 392.6
hydroxy: C#CCC1C=C(O)C1; C#CC[C]1C=C(O)C1 + [H]; 395.5